## Vibrations (computed, isolated molecules, harmonic)

### C=C/C(C)=C/C(=C)C, C8H12

Harmonic vibrations (cm^-1): 66, 92, 164, 182, 204, 220, 316, 352, 369, 416, 502, 522, 600, 678, 721, 831, 889, 894, 918, 919, 980, 1015, 1017, 1028, 1062, 1072, 1091, 1231, 1295, 1327, 1389, 1413, 1432, 1447, 1455, 1488, 1496, 1502, 1503, 1651, 1676, 1686, 3032, 3037, 3094, 3096, 3122, 3129, 3147, 3149, 3150, 3161, 3240, 3248
Zero-point energy: 4.756 eV
Entropy at 298.15 K (vibrations below 60 cm^-1 counted as 60): 392.0 J/(mol K)
Rotational constants (GHz): 4.566, 1.071, 0.928

### C=C/C(C)=C\C(=C)C, C8H12

Harmonic vibrations (cm^-1): 57, 119, 154, 186, 212, 225, 299, 342, 375, 416, 490, 502, 614, 703, 730, 810, 874, 896, 921, 925, 985, 1016, 1030, 1033, 1065, 1069, 1088, 1239, 1304, 1323, 1383, 1413, 1418, 1446, 1461, 1488, 1488, 1500, 1508, 1642, 1682, 1687, 3031, 3033, 3093, 3094, 3125, 3128, 3132, 3145, 3156, 3184, 3238, 3245
Zero-point energy: 4.756 eV
Entropy at 298.15 K (vibrations below 60 cm^-1 counted as 60): 391.4 J/(mol K)
Rotational constants (GHz): 3.496, 1.234, 1.008

### C=C/C(C)=C\C1CC1, C8H12

Harmonic vibrations (cm^-1): 47, 127, 151, 172, 224, 281, 352, 367, 410, 496, 608, 718, 768, 794, 835, 838, 872, 926, 937, 996, 1021, 1030, 1057, 1066, 1078, 1081, 1130, 1156, 1206, 1231, 1260, 1324, 1372, 1393, 1418, 1460, 1472, 1489, 1507, 1514, 1645, 1694, 3033, 3094, 3128, 3135, 3139, 3142, 3148, 3155, 3184, 3229, 3242, 3245
Zero-point energy: 4.798 eV
Entropy at 298.15 K (vibrations below 60 cm^-1 counted as 60): 381.7 J/(mol K)
Rotational constants (GHz): 3.835, 1.252, 1.005

### C=C/C(C)=C\C1CCC1, C9H14

Harmonic vibrations (cm^-1): 33, 106, 112, 149, 207, 227, 300, 354, 370, 434, 438, 574, 650, 714, 787, 788, 826, 876, 913, 922, 939, 951, 985, 1006, 1014, 1037, 1067, 1067, 1110, 1179, 1204, 1230, 1254, 1257, 1268, 1282, 1286, 1325, 1368, 1390, 1418, 1462, 1482, 1489, 1491, 1509, 1517, 1647, 1698, 3032, 3054, 3057, 3068, 3087, 3092, 3114, 3118, 3118, 3130, 3134, 3158, 3182, 3248
Zero-point energy: 5.598 eV
Entropy at 298.15 K (vibrations below 60 cm^-1 counted as 60): 402.7 J/(mol K)
Rotational constants (GHz): 3.634, 0.772, 0.710